**Bond dissociation enthalpies of C=Cc1c[nH]c2cc(C(F)(F)F)ccc12, computed (isolated molecules, 298.15 K, ±0.6 kcal/mol)**

bond: radicals formed; bond dissociation enthalpy (kcal/mol)
C-C: [CH]=C + FC(F)(F)c1ccc2[c]c[nH]c2c1; 123.6
C-F: C=Cc1c[nH]c2cc([C](F)F)ccc12 + [F]; 119.6
C-H: C=Cc1[c][nH]c2cc(C(F)(F)F)ccc12 + [H]; 119.6
C-H: C=Cc1c[nH]c2[c]c(C(F)(F)F)ccc12 + [H]; 115.0
C-H: C=Cc1c[nH]c2cc(C(F)(F)F)[c]cc12 + [H]; 114.3
C-H: C=Cc1c[nH]c2cc(C(F)(F)F)c[c]c12 + [H]; 112.2
C-C: C=Cc1c[nH]c2c[c]ccc12 + F[C](F)F; 111.7
C-H: [CH]=Cc1c[nH]c2cc(C(F)(F)F)ccc12 + [H]; 110.3
C-H: C=[C]c1c[nH]c2cc(C(F)(F)F)ccc12 + [H]; 103.4
N-H: C=CC1=C[N]c2cc(C(F)(F)F)ccc21 + [H]; 87.3